## Computed bonds broken and formed (isolated molecules, 298.15 K, bond dissociation enthalpies in kJ/mol, ±2 kJ/mol)

COC(C)(CCl)OC + ClCl (chlorine) → Cl (hydrogen chloride) + COC(C)(CCl)OCCl
Broken: H-C in COC(C)(CCl)OC 404.4, Cl-Cl in ClCl (chlorine) 242.0
Formed: H-Cl in Cl (hydrogen chloride) 431.1, C-Cl in COC(C)(CCl)OCCl 339.9
ΔH = 646.4 - 771.0 = -124.6 kJ/mol

C#CC=NC(C)=O + ClCl (chlorine) → Cl (hydrogen chloride) + C#CC=NC(=O)CCl
Broken: H-C in C#CC=NC(C)=O 404.6, Cl-Cl in ClCl (chlorine) 242.0
Formed: H-Cl in Cl (hydrogen chloride) 431.1, C-Cl in C#CC=NC(=O)CCl 314.2
ΔH = 646.6 - 745.3 = -98.7 kJ/mol

CNC(=O)N[SiH3] + CCl (chloromethane) → C[SiH3] + CNC(=O)NCl
Broken: Si-N in CNC(=O)N[SiH3] 445.2, C-Cl in CCl (chloromethane) 349.7
Formed: Si-C in C[SiH3] 371.7, N-Cl in CNC(=O)NCl 257.5
ΔH = 794.9 - 629.2 = 165.7 kJ/mol